Calculated enthalpies of isomers of C14H26F2O (isolated molecules, 298.15 K, machine-learned potential, ±0.3 kcal/mol)

isomer: enthalpy above the lowest of these (kcal/mol)
CC(C)(C)[C@@H]1CC[C@@H](CCO)CC[C@H]1C(F)F: 0.0
CC(C)(C)[C@@H]1CC[C@H](CCO)CC[C@H]1C(F)F: 2.6
CC(C)(C)[C@@H]1CC[C@@H](CCO)CC[C@@H]1C(F)F: 2.9
CC(C)(C)[C@@H]1CC[C@H](CCO)CC[C@@H]1C(F)F: 4.1